Acidities of CCNC(=O)OCF (computed, gas phase, 298.15 K, ±0.02 eV)

ion formed: atom; deprotonation enthalpy (eV)
CC[N-]C(=O)OCF: N; 15.351